## Calculated isomers of C14H25NOS (gas phase, 298.15 K, ±1.1 kJ/mol)

| isomer | relative enthalpy (kJ/mol) |
| --- | --- |
| C1CCC(CCC[C@H]2CSC[C@H]3OCN[C@H]23)C1 | 0.0 |
| C1CCC(CCC[C@H]2CSC[C@@H]3OCN[C@H]23)C1 | 2.8 |
| C1CCC(CCC[C@H]2CSC[C@H]3OCN[C@@H]23)C1 | 6.2 |
| C1CCC(CCC[C@H]2CSC[C@@H]3OCN[C@@H]23)C1 | 14.8 |